Reaction enthalpies from bond strengths (computed, isolated molecules, 298.15 K, bond dissociation enthalpies in kcal/mol, ±0.6 kcal/mol)

C=CC(C)CC#N + OO -> C=CC(CO)CC#N + O; broken C-H in C=CC(C)CC#N 102.4, O-O in OO 50.1; formed C-O in C=CC(CO)CC#N 95.7, H-O in O 118.6; ΔH 152.5 - 214.3 = -61.8 kcal/mol

N#CC(O)(CC1CO1)c1ccc([N+](=O)[O-])cc1 + O -> OCC1CO1 + N#CC(O)c1ccc([N+](=O)[O-])cc1; broken C-C in N#CC(O)(CC1CO1)c1ccc([N+](=O)[O-])cc1 67.9, O-H in O 118.6; formed C-O in OCC1CO1 93.0, C-H in N#CC(O)c1ccc([N+](=O)[O-])cc1 75.4; ΔH 186.5 - 168.4 = 18.1 kcal/mol

N#CC(O)(c1ncns1)C1NC1C(=O)Nc1nccnn1 + C -> CC(O)(c1ncns1)C1NC1C(=O)Nc1nccnn1 + C#N; broken C-C in N#CC(O)(c1ncns1)C1NC1C(=O)Nc1nccnn1 97.3, C-H in C 104.7; formed C-C in CC(O)(c1ncns1)C1NC1C(=O)Nc1nccnn1 69.4, C-H in C#N 126.3; ΔH 202.0 - 195.7 = 6.3 kcal/mol

C=Cc1nc(C(C)=O)c[nH]1 + CCl -> C + C=Cc1nc(C(C)=O)c(Cl)[nH]1; broken H-C in C=Cc1nc(C(C)=O)c[nH]1 121.4, C-Cl in CCl 83.6; formed H-C in C 104.7, C-Cl in C=Cc1nc(C(C)=O)c(Cl)[nH]1 100.9; ΔH 205.0 - 205.6 = -0.6 kcal/mol